Conformers, calculated (gas phase, atoms numbered as in the SMILES, hydrogens last, machine-learned potential, ±0.004 eV):

CC(=O)N/N=C/C=C\C(F)F:

conformer  shape                                                                   energy above the lowest (eV)
1          C1-C2-N4-N5 0°; C2-N4-N5-C6 180°; N5-C6-C7-C8 -180°; C7-C8-C9-F10 126°  0.000
2          C1-C2-N4-N5 0°; C2-N4-N5-C6 180°; N5-C6-C7-C8 180°; C7-C8-C9-F10 58°    0.002
3          C1-C2-N4-N5 1°; C2-N4-N5-C6 179°; N5-C6-C7-C8 -180°; C7-C8-C9-F10 25°   0.013
4          C1-C2-N4-N5 177°; C2-N4-N5-C6 4°; N5-C6-C7-C8 -179°; C7-C8-C9-F10 122°  0.031
5          C1-C2-N4-N5 -1°; C2-N4-N5-C6 -177°; N5-C6-C7-C8 16°; C7-C8-C9-F10 -91°  0.048

CC(=O)N/N=C\C=C/C(F)F:

conformer  shape                                                                     energy above the lowest (eV)
1          C1-C2-N4-N5 -1°; C2-N4-N5-C6 180°; N5-C6-C7-C8 174°; C7-C8-C9-F10 -124°   0.000
2          C1-C2-N4-N5 7°; C2-N4-N5-C6 175°; N5-C6-C7-C8 61°; C7-C8-C9-F10 124°      0.031
3          C1-C2-N4-N5 -5°; C2-N4-N5-C6 -179°; N5-C6-C7-C8 170°; C7-C8-C9-F10 67°    0.052
4          C1-C2-N4-N5 8°; C2-N4-N5-C6 179°; N5-C6-C7-C8 56°; C7-C8-C9-F10 34°       0.092
5          C1-C2-N4-N5 158°; C2-N4-N5-C6 62°; N5-C6-C7-C8 -174°; C7-C8-C9-F10 -111°  0.114